# Conformers of C#C/C=C\OCCC#C (calculated, isolated molecules, atoms numbered as in the SMILES, hydrogens last, from a machine-learned potential, ±0.1 kcal/mol)

| conformer | shape | energy above the lowest (kcal/mol) |
| --- | --- | --- |
| 1 | C3-C4-O5-C6 -1°; C4-O5-C6-C7 -81°; O5-C6-C7-C8 -179° | 0.00 |
| 2 | C3-C4-O5-C6 0°; C4-O5-C6-C7 180°; O5-C6-C7-C8 180° | 0.24 |
| 3 | C3-C4-O5-C6 -173°; C4-O5-C6-C7 -174°; O5-C6-C7-C8 -180° | 0.28 |
| 4 | C3-C4-O5-C6 167°; C4-O5-C6-C7 -80°; O5-C6-C7-C8 -179° | 0.33 |
| 5 | C3-C4-O5-C6 3°; C4-O5-C6-C7 177°; O5-C6-C7-C8 -67° | 0.83 |